Isomers of C10H12O2S (calculated, isolated molecules, 298.15 K, machine-learned potential, ±0.01 eV)

isomer: ΔH relative to the lowest isomer listed (eV)
C=C[C@H](C#CC)S/C=C\C(=O)OC: 0.000
C=C[C@H](C#CC)S/C=C/C(=O)OC: 0.017